Heats of reaction, computed (gas phase, 298.15 K, ±2 kJ/mol)

reaction	ΔH (kJ/mol)	ΔG (kJ/mol)	log10 K
O=[N+]([O-])c1nnc(F)o1 + 3 hydrogen, [H][H] ⇌ Nc1nnc(F)o1 + 2 water, O	-543.8	-529.3	92.7
CC(=O)CSCC1CC1 + methane, C ⇌ methylcyclopropane, CC1CC1 + CSCC(C)=O	19.4	7.6	-1.3
CC=NCC(=O)O ⇌ CC=NC + carbon dioxide, O=C=O	-29.6	-73.6	12.9
CC(C)(O)CC(N)=O ⇌ CC(C)=CC(N)=O + water, O	57.8	5.2	-0.9
COc1cc(=O)cco1 + nitric acid, O[N+](=O)[O-] ⇌ COc1cc(=O)c([N+](=O)[O-])co1 + water, O	-87.8	-83.0	14.5
C#CCC(=C)O + water, O ⇌ C#CCC(C)(O)O	-76.3	-28.1	4.9
CC1(NO)CCCCC1 + chlorine, ClCl ⇌ ONC1(CCl)CCCCC1 + hydrogen chloride, Cl	-121.7	-118.7	20.8
CC(=O)OCBC1CO1 + chlorine, ClCl ⇌ CC(=O)OCBC1(Cl)CO1 + hydrogen chloride, Cl	-124.6	-122.3	21.4